One bond to hydrogen stretched or pressed: calculated positions (Å) and forces (eV/Å, ±0.009); atoms in the order of the SMILES, hydrogens last

| molecule | bond | relaxed length (Å) | length (Å) | force on H, away from its neighbour (eV/Å) | energy above the relaxed shape (eV) |
| --- | --- | --- | --- | --- | --- |
| CC(=O)NCOC(=O)/C=C\c1ccc(N)cc1 | C1–H18 | 1.088 | 1.001 | 3.760 | 0.151 |

CC(=O)NCOC(=O)/C=C\c1ccc(N)cc1

| atom | x (Å) | y (Å) | z (Å) | Fx (eV/Å) | Fy (eV/Å) | Fz (eV/Å) |
| --- | --- | --- | --- | --- | --- | --- |
| C1 | -2.781 | -3.749 | 2.480 | -0.265 | 1.758 | 3.085 |
| C2 | -3.459 | -2.431 | 2.206 | -0.022 | 0.049 | 0.068 |
| O3 | -4.643 | -2.351 | 1.943 | 0.032 | -0.006 | -0.008 |
| N4 | -2.645 | -1.331 | 2.278 | -0.050 | 0.021 | -0.012 |
| C5 | -3.105 | -0.042 | 1.891 | 0.028 | -0.017 | -0.013 |
| O6 | -2.835 | 0.250 | 0.510 | 0.005 | 0.006 | -0.010 |
| C7 | -1.526 | 0.423 | 0.226 | -0.022 | -0.005 | -0.006 |
| O8 | -0.668 | 0.316 | 1.079 | 0.012 | -0.003 | 0.007 |
| C9 | -1.372 | 0.724 | -1.201 | 0.002 | -0.001 | 0.035 |
| C10 | -0.268 | 0.999 | -1.930 | 0.031 | 0.004 | -0.006 |
| C11 | 1.159 | 1.128 | -1.668 | -0.008 | 0.003 | -0.039 |
| C12 | 1.802 | 0.987 | -0.429 | -0.054 | -0.017 | 0.056 |
| C13 | 3.171 | 1.144 | -0.317 | 0.047 | 0.012 | -0.003 |
| C14 | 3.959 | 1.451 | -1.432 | -0.005 | -0.012 | 0.018 |
| N15 | 5.338 | 1.553 | -1.316 | 0.000 | 0.008 | -0.021 |
| C16 | 3.333 | 1.590 | -2.673 | 0.017 | 0.007 | 0.006 |
| C17 | 1.964 | 1.432 | -2.779 | -0.020 | 0.000 | -0.007 |
| H18 | -2.701 | -4.246 | 1.615 | 0.295 | -1.875 | -3.246 |
| H19 | -3.409 | -4.331 | 3.148 | 0.001 | 0.040 | 0.055 |
| H20 | -1.790 | -3.633 | 2.914 | -0.021 | 0.028 | 0.056 |
| H21 | -1.656 | -1.449 | 2.394 | 0.019 | -0.005 | 0.006 |
| H22 | -2.631 | 0.720 | 2.502 | -0.002 | 0.005 | 0.008 |
| H23 | -4.184 | -0.020 | 1.975 | -0.008 | 0.000 | 0.004 |
| H24 | -2.313 | 0.715 | -1.732 | -0.019 | 0.001 | -0.011 |
| H25 | -0.497 | 1.173 | -2.977 | 0.000 | 0.001 | -0.006 |
| H26 | 1.218 | 0.754 | 0.446 | 0.020 | 0.008 | -0.026 |
| H27 | 3.644 | 1.027 | 0.650 | -0.006 | 0.001 | -0.013 |
| H28 | 5.674 | 1.779 | -0.396 | 0.005 | 0.001 | -0.001 |
| H29 | 5.791 | 2.092 | -2.034 | -0.005 | -0.009 | 0.015 |
| H30 | 3.924 | 1.820 | -3.550 | -0.004 | -0.002 | 0.003 |
| H31 | 1.498 | 1.549 | -3.749 | 0.000 | -0.003 | 0.006 |